Proton affinities, computed (gas phase, 298.15 K, ±2 kJ/mol)

COCOC(=O)CN(C)C

ion formed: atom; proton affinity (kJ/mol)
- COCOC(=O)C[NH+](C)C: N; 965

COCOC(=O)CNC(C)=O

- COCOC(=O)CNC(C)=[OH+]: O; 908
- C[OH+]COC(=O)CNC(C)=O: O; 876

COCOC(=O)CO

- C[OH+]COC(=O)CO: O; 797
- COC[OH+]C(=O)CO: O; 755

COCOC(=O)COC(C)=O

- COCOC(=[OH+])COC(C)=O: O; 861
- COCOC(=O)COC(C)=[OH+]: O; 859
- C[OH+]COC(=O)COC(C)=O: O; 838

COCOC(=O)CS

- COCOC(=[OH+])CS: O; 850
- C[OH+]COC(=O)CS: O; 817
- COCOC(=O)C[SH2+]: S; 787

COCOC(=O)CS(C)(=O)=O

- COCOC(=[OH+])CS(C)(=O)=O: O; 840
- C[OH+]COC(=O)CS(C)(=O)=O: O; 833
- COCOC(=O)CS(C)(=O)=[OH+]: O; 832